# Electron affinities of radicals, computed (isolated molecules, 298.15 K, ±2 kJ/mol)

radical,anion,electron affinity (kJ/mol)
COOC(=O)C[CH]C(C)=O,COOC(=O)C[CH-]C(C)=O,210
[CH2]C(=O)CCC(=O)OOC,[CH2-]C(=O)CCC(=O)OOC,215
COOC(=O)[CH]CC(C)=O,COOC(=O)[CH-]CC(C)=O,221